**Bond strengths (computed, gas phase, 298.15 K, some bonds left out, from a machine-learned potential, ±0.03 eV)**

**N#CCOCOCc1ccc([N+](=O)[O-])cc1**

bond: radicals formed; bond dissociation enthalpy (eV)
- C-H: N#CCOCOCc1c[c]c([N+](=O)[O-])cc1 + [H]; 5.014
- C-C: [C]#N + [CH2]OCOCc1ccc([N+](=O)[O-])cc1; 4.975
- C-H: N#CCOCOCc1[c]cc([N+](=O)[O-])cc1 + [H]; 4.921
- C-C: [CH2]OCOCC#N + O=[N+]([O-])c1cc[c]cc1; 4.383
- C-H: N#CCO[CH]OCc1ccc([N+](=O)[O-])cc1 + [H]; 4.282
- C-O: N#CC[O] + [CH2]OCc1ccc([N+](=O)[O-])cc1; 3.989
- C-O: [CH2]OCC#N + [O]Cc1ccc([N+](=O)[O-])cc1; 3.935
- C-H: N#C[CH]OCOCc1ccc([N+](=O)[O-])cc1 + [H]; 3.880
- C-H: N#CCOCO[CH]c1ccc([N+](=O)[O-])cc1 + [H]; 3.660
- C-O: [CH2]C#N + [O]COCc1ccc([N+](=O)[O-])cc1; 3.245
- C-O: N#CCOC[O] + [CH2]c1ccc([N+](=O)[O-])cc1; 3.119

**NC(=O)NC(=S)Nc1ccc([N+](=O)[O-])cc1**

- C-H: NC(=O)NC(=S)Nc1c[c]c([N+](=O)[O-])cc1 + [H]; 5.005
- C-H: NC(=O)NC(=S)Nc1[c]cc([N+](=O)[O-])cc1 + [H]; 4.960
- N-H: [NH]C(=O)NC(=S)Nc1ccc([N+](=O)[O-])cc1 + [H]; 4.786
- C-N: [NH2] + O=[C]NC(=S)Nc1ccc([N+](=O)[O-])cc1; 4.406
- N-H: NC(=O)[N]C(=S)Nc1ccc([N+](=O)[O-])cc1 + [H]; 4.195
- C-N: [NH]C(N)=O + O=[N+]([O-])c1ccc(N[C]=S)cc1; 4.151
- C-N: [NH]C(=S)NC(N)=O + O=[N+]([O-])c1cc[c]cc1; 4.135
- N-H: NC(=O)NC(=S)[N]c1ccc([N+](=O)[O-])cc1 + [H]; 4.116
- C-N: N[C]=O + [NH]C(=S)Nc1ccc([N+](=O)[O-])cc1; 3.821
- C-N: NC(=O)N[C]=S + [NH]c1ccc([N+](=O)[O-])cc1; 3.494
- C-N: NC(=O)NC(=S)Nc1cc[c]cc1 + O=[N+][O-]; 3.238

**NCCC=Cc1cccc(-c2ccccc2)c1**

- C-C: NCCC=Cc1c[c]ccc1 + [c]1ccccc1; 5.114
- C-C: [CH]=CCCN + [c]1cccc(-c2ccccc2)c1; 5.067
- C-H: NCCC=Cc1cccc(-c2cc[c]cc2)c1 + [H]; 4.898
- C-H: NCCC=Cc1cc[c]c(-c2ccccc2)c1 + [H]; 4.896
- C-H: NCCC=Cc1cccc(-c2c[c]ccc2)c1 + [H]; 4.881
- C-H: NCCC=Cc1cccc(-c2[c]cccc2)c1 + [H]; 4.879
- C-H: NCCC=Cc1c[c]cc(-c2ccccc2)c1 + [H]; 4.877
- C-H: NCCC=Cc1[c]ccc(-c2ccccc2)c1 + [H]; 4.869
- C-H: NCCC=Cc1[c]c(-c2ccccc2)ccc1 + [H]; 4.849
- C-H: NCC[C]=Cc1cccc(-c2ccccc2)c1 + [H]; 4.671
- C-H: NCCC=[C]c1cccc(-c2ccccc2)c1 + [H]; 4.521
- C-C: [CH2]CN + [CH]=Cc1cccc(-c2ccccc2)c1; 4.464
- N-H: [NH]CCC=Cc1cccc(-c2ccccc2)c1 + [H]; 4.357
- C-H: N[CH]CC=Cc1cccc(-c2ccccc2)c1 + [H]; 3.973
- C-N: [NH2] + [CH2]CC=Cc1cccc(-c2ccccc2)c1; 3.750
- C-H: NC[CH]C=Cc1cccc(-c2ccccc2)c1 + [H]; 3.529
- C-C: [CH2]N + [CH2]C=Cc1cccc(-c2ccccc2)c1; 2.772

**N#Cc1ccc(COC(=O)OCCF)cc1**

- C-C: [C]#N + O=C(OCCF)OCc1cc[c]cc1; 5.787
- C-H: N#Cc1[c]cc(COC(=O)OCCF)cc1 + [H]; 4.973
- C-H: N#Cc1c[c]c(COC(=O)OCCF)cc1 + [H]; 4.933
- C-F: [CH2]COC(=O)OCc1ccc(C#N)cc1 + [F]; 4.872
- C-O: N#Cc1ccc(CO[C]=O)cc1 + [O]CCF; 4.467
- C-O: N#Cc1ccc(C[O])cc1 + O=[C]OCCF; 4.453
- C-C: N#Cc1cc[c]cc1 + [CH2]OC(=O)OCCF; 4.452
- C-H: N#Cc1ccc(COC(=O)OC[CH]F)cc1 + [H]; 4.312
- C-H: N#Cc1ccc(COC(=O)O[CH]CF)cc1 + [H]; 4.268
- C-C: [CH2]OC(=O)OCc1ccc(C#N)cc1 + [CH2]F; 3.957
- C-O: N#Cc1ccc(COC([O])=O)cc1 + [CH2]CF; 3.909
- C-H: N#Cc1ccc([CH]OC(=O)OCCF)cc1 + [H]; 3.708
- C-O: [CH2]c1ccc(C#N)cc1 + [O]C(=O)OCCF; 3.315